Computed positions (nm), molecules relaxed and distorted. Atoms in the order of the SMILES, hydrogens last

CC(C)(C)C/C(O)=C\OC(F)(F)F

33.5 kJ/mol higher:
26
positions
C -0.0524 0.1411 -0.0996
C -0.0056 0.0038 -0.1370
C -0.1181 -0.0758 -0.2025
C 0.1113 0.0167 -0.2402
C 0.0524 -0.0679 -0.0125
C -0.0425 -0.0940 0.0958
O -0.1251 -0.2035 0.0755
C -0.0597 -0.0185 0.2059
O 0.0192 0.0942 0.2231
C 0.1070 0.0907 0.3203
F 0.1657 0.2080 0.3263
F 0.0556 0.0635 0.4369
F 0.2019 -0.0043 0.3013
H -0.1312 0.1382 -0.0322
H 0.0291 0.2019 -0.0570
H -0.0871 0.1994 -0.1850
H -0.0870 -0.1789 -0.2252
H -0.1511 -0.0247 -0.2902
H -0.2088 -0.0823 -0.1353
H 0.0780 0.0642 -0.3275
H 0.1945 0.0696 -0.1945
H 0.1506 -0.0861 -0.2650
H 0.0877 -0.1673 -0.0441
H 0.1372 -0.0146 0.0236
H -0.1892 -0.2170 0.1472
H -0.1308 -0.0415 0.2839

Relaxed:
26
positions
C -0.0503 0.1422 -0.0988
C -0.0036 0.0021 -0.1374
C -0.1188 -0.0747 -0.2016
C 0.1112 0.0133 -0.2375
C 0.0514 -0.0721 -0.0138
C -0.0464 -0.0960 0.0963
O -0.1248 -0.2057 0.0756
C -0.0594 -0.0213 0.2061
O 0.0168 0.0949 0.2210
C 0.1073 0.0902 0.3205
F 0.1668 0.2078 0.3271
F 0.0513 0.0643 0.4391
F 0.2005 -0.0032 0.3004
H -0.1319 0.1383 -0.0266
H 0.0309 0.1998 -0.0543
H -0.0858 0.1955 -0.1870
H -0.0887 -0.1764 -0.2272
H -0.1503 -0.0244 -0.2932
H -0.2047 -0.0812 -0.1350
H 0.0783 0.0653 -0.3276
H 0.1950 0.0688 -0.1951
H 0.1471 -0.0855 -0.2669
H 0.0891 -0.1697 -0.0450
H 0.1352 -0.0152 0.0262
H -0.1857 -0.2164 0.1493
H -0.1306 -0.0406 0.2851

C=C(C)C[C@](N)(C#N)[Si](C)(C)C

212.4 kJ/mol higher:
30
positions
C -0.1685 -0.2852 0.0553
C -0.1879 -0.1663 0.0220
C -0.3223 -0.1022 0.0436
C -0.0877 -0.0794 -0.0444
C 0.0098 -0.0014 0.0464
N 0.0764 -0.0795 0.1440
C -0.0799 0.1055 0.1170
N -0.1362 0.1864 0.1702
Si 0.1279 0.1017 -0.0534
C 0.0468 0.2278 -0.1550
C 0.2507 0.1822 0.0751
C 0.2282 -0.0117 -0.1485
H -0.2376 -0.3527 0.1031
H -0.0657 -0.3424 0.0305
H -0.3681 -0.0756 -0.0473
H -0.3907 -0.1704 0.0963
H -0.3116 -0.0092 0.1025
H -0.0197 -0.1472 -0.1068
H -0.1261 -0.0175 -0.1183
H 0.1146 -0.0277 0.2078
H 0.0007 -0.1435 0.1884
H 0.1229 0.2885 -0.2117
H -0.0147 0.1793 -0.2355
H -0.0120 0.2942 -0.1006
H 0.1895 0.2475 0.1473
H 0.3186 0.2480 0.0287
H 0.2949 0.1190 0.1405
H 0.1649 -0.0540 -0.2429
H 0.2615 -0.1037 -0.0942
H 0.3122 0.0261 -0.2014

Relaxed:
30
positions
C -0.1635 -0.2924 0.0550
C -0.1893 -0.1658 0.0205
C -0.3227 -0.1019 0.0462
C -0.0840 -0.0820 -0.0477
C 0.0013 0.0031 0.0489
N 0.0716 -0.0863 0.1415
C -0.0818 0.1023 0.1190
N -0.1401 0.1856 0.1749
Si 0.1344 0.1009 -0.0495
C 0.0482 0.2282 -0.1548
C 0.2445 0.1835 0.0763
C 0.2301 -0.0204 -0.1534
H -0.2380 -0.3532 0.1045
H -0.0678 -0.3379 0.0335
H -0.3683 -0.0713 -0.0482
H -0.3901 -0.1711 0.0961
H -0.3132 -0.0123 0.1073
H -0.0146 -0.1475 -0.1005
H -0.1310 -0.0160 -0.1209
H 0.1208 -0.0331 0.2120
H 0.0047 -0.1457 0.1895
H 0.1216 0.2883 -0.2089
H -0.0170 0.1817 -0.2288
H -0.0120 0.2955 -0.0937
H 0.1862 0.2457 0.1444
H 0.3174 0.2476 0.0267
H 0.3002 0.1104 0.1352
H 0.1713 -0.0573 -0.2375
H 0.2617 -0.1057 -0.0934
H 0.3194 0.0276 -0.1940

C[S@](=O)c1ncccc1-c1ccc(F)cc1

Relaxed:
26
positions
C 0.0409 0.3539 -0.0830
S -0.0021 0.2177 0.0243
O 0.0670 0.2423 0.1537
C 0.0923 0.0883 -0.0617
N 0.1929 0.1271 -0.1393
C 0.2644 0.0335 -0.2014
C 0.2375 -0.1022 -0.1889
C 0.1324 -0.1416 -0.1078
C 0.0564 -0.0457 -0.0403
C -0.0555 -0.0888 0.0463
C -0.1513 -0.1769 -0.0049
C -0.2563 -0.2219 0.0739
C -0.2638 -0.1780 0.2048
F -0.3651 -0.2210 0.2817
C -0.1707 -0.0915 0.2592
C -0.0661 -0.0469 0.1791
H 0.0008 0.3357 -0.1824
H -0.0065 0.4408 -0.0380
H 0.1488 0.3646 -0.0861
H 0.3458 0.0687 -0.2635
H 0.2980 -0.1750 -0.2411
H 0.1092 -0.2464 -0.0943
H -0.1445 -0.2090 -0.1079
H -0.3316 -0.2891 0.0353
H -0.1802 -0.0600 0.3620
H 0.0071 0.0211 0.2203

745.3 kJ/mol higher:
26
positions
C 0.0398 0.3599 -0.0963
S 0.0016 0.2194 0.0315
O 0.0716 0.2286 0.1586
C 0.0942 0.0945 -0.0600
N 0.2034 0.1315 -0.1422
C 0.2586 0.0388 -0.2025
C 0.2335 -0.0998 -0.1807
C 0.1220 -0.1465 -0.1066
C 0.0665 -0.0367 -0.0497
C -0.0536 -0.0893 0.0677
C -0.1490 -0.1749 -0.0083
C -0.2598 -0.2168 0.0740
C -0.2651 -0.1847 0.1909
F -0.3574 -0.2190 0.2844
C -0.1708 -0.0847 0.2517
C -0.0523 -0.0387 0.1796
H 0.0062 0.3395 -0.1763
H 0.0037 0.4405 -0.0253
H 0.1438 0.3688 -0.0671
H 0.3443 0.0803 -0.2576
H 0.3022 -0.1783 -0.2404
H 0.1122 -0.2473 -0.1007
H -0.1470 -0.2137 -0.1105
H -0.3322 -0.2962 0.0405
H -0.1742 -0.0584 0.3630
H 0.0139 0.0187 0.2061

C[Si](C)(C)/C(=C\N)C1CC1

Relaxed:
27
positions
C -0.0440 0.2280 -0.0268
Si -0.1020 0.0505 -0.0157
C -0.1596 -0.0048 -0.1849
C -0.2496 0.0447 0.1004
C 0.0381 -0.0611 0.0365
C 0.0621 -0.1086 0.1601
N -0.0072 -0.0801 0.2773
C 0.1327 -0.0983 -0.0736
C 0.2333 0.0016 -0.1252
C 0.2794 -0.1202 -0.0497
H 0.0367 0.2383 -0.0994
H -0.1256 0.2936 -0.0579
H -0.0072 0.2632 0.0696
H -0.1948 -0.1081 -0.1830
H -0.2416 0.0581 -0.2200
H -0.0789 0.0019 -0.2580
H -0.2310 0.0969 0.1945
H -0.3339 0.0949 0.0526
H -0.2808 -0.0576 0.1224
H 0.1482 -0.1724 0.1768
H -0.1016 -0.0476 0.2657
H -0.0001 -0.1511 0.3481
H 0.0900 -0.1611 -0.1509
H 0.2519 0.0062 -0.2315
H 0.2394 0.0959 -0.0730
H 0.3174 -0.1044 0.0501
H 0.3286 -0.1987 -0.1050

340.3 kJ/mol higher:
27
positions
C -0.0521 0.2385 -0.0285
Si -0.1043 0.0566 -0.0107
C -0.1603 0.0080 -0.1697
C -0.2442 0.0400 0.1001
C 0.0374 -0.0568 0.0360
C 0.0627 -0.1014 0.1637
N -0.0136 -0.0765 0.2837
C 0.1340 -0.0926 -0.0664
C 0.2284 -0.0016 -0.1210
C 0.2880 -0.1327 -0.0479
H 0.0487 0.2351 -0.0999
H -0.1312 0.2929 -0.0542
H -0.0028 0.2484 0.0677
H -0.1880 -0.0957 -0.1851
H -0.2386 0.0657 -0.2212
H -0.0743 0.0023 -0.2634
H -0.2427 0.0959 0.2122
H -0.3476 0.0869 0.0544
H -0.2803 -0.0666 0.1088
H 0.1419 -0.1792 0.1753
H -0.1024 -0.0441 0.2723
H -0.0045 -0.1444 0.3541
H 0.0937 -0.1588 -0.1498
H 0.2526 0.0061 -0.2213
H 0.2347 0.0983 -0.0699
H 0.3132 -0.1086 0.0462
H 0.3271 -0.1951 -0.1091